Proton affinities (computed, gas phase, 298.15 K, machine-learned potential, ±1.8 kJ/mol):

CSCC(N)CO

ion formed	atom	proton affinity (kJ/mol)
CSCC([NH3+])CO	N	946
C[SH+]CC(N)CO	S	858

CSCC(N)O

ion formed	atom	proton affinity (kJ/mol)
CSCC([NH3+])O	N	905
C[SH+]CC(N)O	S	851

C[Si](C)(C)CCN

ion formed	atom	proton affinity (kJ/mol)
C[Si](C)(C)CC[NH3+]	N	935

N#CC(N)CBr

ion formed	atom	proton affinity (kJ/mol)
N#CC([NH3+])CBr	N	836
[NH+]#CC(N)CBr	N	786